# Computed tautomeric equilibria (gas phase, 298.15 K, ±0.03 eV)

tautomer A	tautomer B	ΔH (A to B) (eV)	ΔG (A to B) (eV)	B at equilibrium (%)
CC(C)(C)C1CCC(S(C)(=O)=O)C(=[N+]([O-])O)C1	CC(C)(C)C1CCC(S(C)(=O)=O)C([N+](=O)[O-])C1	-0.502	-0.513	>99
CC(C)C1CC(S(C)(=O)=O)CCC1=[N+]([O-])O	CC(C)C1CC(S(C)(=O)=O)CCC1[N+](=O)[O-]	-0.529	-0.536	>99